# Computed electron affinities of radicals (gas phase, 298.15 K, ±0.03 eV)

radical: anion; electron affinity (eV)
- C=Cc1cccc(O[CH]C(=O)OC)c1: C=Cc1cccc(O[CH-]C(=O)OC)c1; 1.781